Conformers, computed (gas phase, atoms numbered as in the SMILES, hydrogens last, from a machine-learned potential, ±0.4 kJ/mol):

CC[C@@]1(C)[C@@H](C#N)[C@@H](NC(C)=O)CS[C@]1(O)N(C)CO:

conformer	shape	relative energy (kJ/mol)
1	C1-C2-C3-C4 -59°; C5-C8-N9-C10 -155°; C8-N9-C10-C11 -174°; S14-C15-O16-H37 -33°; S14-C15-N17-C18 -62°; C2 on C3 equatorial; C4 on C3 axial; C6 on C5 axial; N9 on C8 equatorial; O16 on C15 axial; N17 on C15 equatorial	0.0
2	C1-C2-C3-C4 -57°; C5-C8-N9-C10 -73°; C8-N9-C10-C11 173°; S14-C15-O16-H37 179°; S14-C15-N17-C18 -73°; C2 on C3 equatorial; C4 on C3 axial; C6 on C5 axial; N9 on C8 equatorial; O16 on C15 axial; N17 on C15 equatorial	1.8
3	C1-C2-C3-C4 -60°; C5-C8-N9-C10 -156°; C8-N9-C10-C11 176°; S14-C15-O16-H37 -76°; S14-C15-N17-C18 154°; C2 on C3 axial; C4 on C3 equatorial; C6 on C5 equatorial; N9 on C8 axial; O16 on C15 equatorial; N17 on C15 axial; hydrogen bond O16-H···O20 2.27 Å	10.4
4	C1-C2-C3-C4 -57°; C5-C8-N9-C10 -74°; C8-N9-C10-C11 173°; S14-C15-O16-H37 -169°; S14-C15-N17-C18 -74°; C2 on C3 equatorial; C4 on C3 axial; C6 on C5 axial; N9 on C8 equatorial; O16 on C15 axial; N17 on C15 equatorial	10.7
5	C1-C2-C3-C4 39°; C5-C8-N9-C10 -145°; C8-N9-C10-C11 12°; S14-C15-O16-H37 -62°; S14-C15-N17-C18 -20°; C2 on C3 equatorial; C4 on C3 axial; C6 on C5 axial; N9 on C8 equatorial; O16 on C15 axial; N17 on C15 equatorial; hydrogen bond O16-H···O20 2.06 Å	13.9

CC[C@@]1(C)[C@@H](C#N)[C@H](NC(C)=O)CS[C@]1(O)N(C)CO:

conformer	shape	relative energy (kJ/mol)
1	C1-C2-C3-C4 -69°; C5-C8-N9-C10 164°; C8-N9-C10-C11 -173°; S14-C15-O16-H37 -74°; S14-C15-N17-C18 152°; C2 on C3 axial; C4 on C3 equatorial; C6 on C5 equatorial; N9 on C8 equatorial; O16 on C15 equatorial; N17 on C15 axial	0.0
2	C1-C2-C3-C4 -56°; C5-C8-N9-C10 158°; C8-N9-C10-C11 -168°; S14-C15-O16-H37 -56°; S14-C15-N17-C18 -29°; hydrogen bond O16-H···O20 2.08 Å	13.5
3	C1-C2-C3-C4 36°; C5-C8-N9-C10 161°; C8-N9-C10-C11 -175°; S14-C15-O16-H37 -67°; S14-C15-N17-C18 161°; C2 on C3 axial; C4 on C3 equatorial; C6 on C5 equatorial; N9 on C8 equatorial; O16 on C15 equatorial; N17 on C15 axial	15.5
4	C1-C2-C3-C4 -63°; C5-C8-N9-C10 143°; C8-N9-C10-C11 175°; S14-C15-O16-H37 -47°; S14-C15-N17-C18 -6°; C2 on C3 equatorial; C4 on C3 axial; C6 on C5 axial; N9 on C8 axial; O16 on C15 axial; N17 on C15 equatorial	15.8
5	C1-C2-C3-C4 41°; C5-C8-N9-C10 -63°; C8-N9-C10-C11 176°; S14-C15-O16-H37 -46°; S14-C15-N17-C18 121°	20.0

C=CCC(=O)/C=C(/O)CF:

conformer	shape	relative energy (kJ/mol)
1	C1-C2-C3-C4 117°; C2-C3-C4-O5 110°; C3-C4-C6-C7 -180°; C6-C7-O8-H17 180°; C6-C7-C9-F10 -180°	0.0
2	C1-C2-C3-C4 -131°; C2-C3-C4-O5 -10°; C3-C4-C6-C7 179°; C6-C7-O8-H17 180°; C6-C7-C9-F10 180°	0.2
3	C1-C2-C3-C4 -113°; C2-C3-C4-O5 112°; C3-C4-C6-C7 176°; C6-C7-O8-H17 179°; C6-C7-C9-F10 -177°	1.7

O=S(=O)(Nc1cnc2ccccc2c1)[C@@H]1Oc2cnnnc2O1:

conformer	shape	relative energy (kJ/mol)
1	O1-S2-N4-C5 54°; S2-N4-C5-C6 -48°; O1-S2-C15-O16 -42°	0.0
2	O1-S2-N4-C5 -175°; S2-N4-C5-C6 139°; O1-S2-C15-O16 -177°	1.4
3	O1-S2-N4-C5 -51°; S2-N4-C5-C6 69°; O1-S2-C15-O16 -77°	9.1